Proton affinities (calculated, isolated molecules, 298.15 K, from a machine-learned potential, ±0.4 kcal/mol):

CCOC(=O)C(C)N

| ion formed | atom | proton affinity (kcal/mol) |
| --- | --- | --- |
| CCOC(=O)C(C)[NH3+] | N | 220.9 |
| CCOC(=[OH+])C(C)N | O | 213.0 |

C#CCC(=S)OC

| ion formed | atom | proton affinity (kcal/mol) |
| --- | --- | --- |
| C#CCC(=[SH+])OC | S | 204.6 |
| C#CCC(=S)[OH+]C | O | 179.5 |

NC(=O)c1ncns1

| ion formed | atom | proton affinity (kcal/mol) |
| --- | --- | --- |
| NC(=O)c1[nH+]cns1 | N | 202.3 |
| NC(=O)c1nc[nH+]s1 | N | 200.2 |
| NC(=[OH+])c1ncns1 | O | 199.2 |

NCc1ccc(F)[nH]1

| ion formed | atom | proton affinity (kcal/mol) |
| --- | --- | --- |
| [NH3+]Cc1ccc(F)[nH]1 | N | 215.6 |

C1CC2SC2CN1

| ion formed | atom | proton affinity (kcal/mol) |
| --- | --- | --- |
| C1CC2SC2C[NH2+]1 | N | 225.1 |
| C1CC2[SH+]C2CN1 | S | 201.2 |

SCCCCCl

| ion formed | atom | proton affinity (kcal/mol) |
| --- | --- | --- |
| [SH2+]CCCCCl | S | 193.9 |